Conformers of CSc1ccc2cc(C(C)=O)oc2c1 (computed, isolated molecules, atoms numbered as in the SMILES, hydrogens last, from a machine-learned potential, ±0.1 kcal/mol)

| conformer | shape | relative energy (kcal/mol) |
| --- | --- | --- |
| 1 | C1-S2-C3-C4 -180°; C7-C8-C9-C10 180° | 0.00 |
| 2 | C1-S2-C3-C4 -1°; C7-C8-C9-C10 180° | 0.70 |
| 3 | C1-S2-C3-C4 -180°; C7-C8-C9-C10 1° | 1.15 |
| 4 | C1-S2-C3-C4 59°; C7-C8-C9-C10 -180° | 1.26 |
| 5 | C1-S2-C3-C4 46°; C7-C8-C9-C10 0° | 2.62 |